Computed geometry (gas phase, Å, at the energy minimum)

**CC(=O)O[C@H]1CCC[C@@H]2CC[C@H](C)C[C@H]2C1, C14H24O2**

Rotational constants (GHz): 0.814, 0.330, 0.256

40
CC(=O)O[C@H]1CCC[C@@H]2CC[C@H](C)C[C@H]2C1 C14H24O2
H -2.3523 2.6351 0.6998
H 2.7803 -3.3283 1.5708
C -2.7842 0.6050 0.0941
H -0.1417 1.8225 0.8222
C 0.2551 -3.4363 0.4208
C 1.1437 -1.5067 -0.9006
C 2.4905 -2.4205 1.0408
H 0.6316 -1.8173 -1.8181
H 0.5232 -4.2764 1.0652
C 0.2287 -0.5407 -0.1459
C -2.0864 1.9511 -0.1080
H 0.7531 -0.2057 0.7574
H 0.9339 1.0202 -1.4141
H -0.1911 -2.1194 2.0800
C -0.6678 -2.4745 1.1612
H -0.6858 0.4806 -1.8327
H -1.5301 -1.6547 -0.6094
H -2.4413 2.4064 -1.0342
H 2.0507 -0.9795 -1.2074
H 1.4477 4.6438 -2.2536
H -1.5755 -2.9996 1.4672
C -0.5722 1.8705 -0.1776
C 1.1086 3.5066 -0.4946
H -2.8179 -1.0525 1.4534
H 2.0322 -3.4418 -0.7650
H -2.9309 0.1205 -0.8739
C -0.0221 0.7074 -0.9930
C 1.4351 4.8023 -1.1765
H -1.5966 0.1307 1.8545
H 2.4081 5.1478 -0.8466
C 1.5210 -2.7486 -0.0913
H 2.0565 -1.7366 1.7691
O -0.1548 3.1320 -0.7549
C -2.0694 -0.3888 1.0145
C -1.0435 -1.2703 0.2987
H 0.6709 5.5447 -0.9605
H 3.3948 -1.9532 0.6503
O 1.8726 2.8707 0.1882
H -3.7837 0.8055 0.4814
H -0.2912 -3.8518 -0.4313

**CC(=O)O[C@H]1NCN[C@H]1/C=C/[C@H]1CCCS1, C11H18N2O2S**

Rotational constants (GHz): 0.744, 0.292, 0.239

34
CC(=O)O[C@H]1NCN[C@H]1/C=C/[C@H]1CCCS1 C11H18N2O2S
C 1.5714 1.0580 0.9370
H -2.2025 -1.7913 3.1030
H 4.3023 0.9096 1.0257
H 1.3655 0.9713 3.1486
C -0.2003 0.6360 -0.7865
C -1.6097 0.7117 -1.2739
C -2.4804 -1.1069 -3.0649
H -2.1928 1.3444 -0.6063
O -0.8630 0.3886 3.2186
H 2.0911 -0.5883 -0.0989
H 0.5002 0.0946 -1.4132
N 2.5225 0.3040 0.1227
H -2.7346 1.5887 -2.8849
H -1.4549 -2.0356 1.5088
C 0.1993 1.1724 0.3661
C -1.7349 1.1803 -2.7270
H 3.5266 0.3403 3.1140
C 1.6556 0.3515 2.3058
H -1.7653 0.1766 -4.6612
H -3.5079 -0.9264 -3.3773
H 4.1653 -0.8360 0.7394
H -1.0095 1.9667 -2.9355
C -0.4541 -0.6447 2.7466
H 1.9895 2.0605 1.0851
H -0.7074 -2.7566 2.9314
O 0.7981 -0.8154 2.2882
H -2.1938 -2.1141 -3.3569
N 3.0086 -0.1084 2.3761
C -1.5442 -0.0410 -3.6163
C 3.6202 0.0560 1.0385
C -1.2626 -1.8937 2.5725
H -0.5170 1.7039 0.9831
S -2.3683 -0.9660 -1.2512
H -0.5126 -0.3907 -3.5570

**CC(=O)O[C@H]1NCN[C@H]1/C=C\[C@@H]1CCCS1, C11H18N2O2S**

Rotational constants (GHz): 0.705, 0.304, 0.243

34
CC(=O)O[C@H]1NCN[C@H]1/C=C\[C@@H]1CCCS1 C11H18N2O2S
C -0.7158 -1.7343 -0.7920
C 2.5698 3.5622 -0.3609
H 3.4664 1.6139 -0.5440
C 3.0832 2.2617 0.2464
C -1.3930 -0.3863 -1.1097
C -0.1113 -1.9720 1.4969
H 1.5602 2.2002 1.7650
H 3.1912 3.9191 -1.1788
C -0.6406 -2.3099 2.8583
H -2.0965 -1.6841 -3.4229
H 0.9732 0.7846 -0.8537
C -0.5920 1.4239 0.4507
H -1.2721 -3.1927 2.8151
H 0.3677 -1.7097 -0.8541
C 0.7717 1.5750 -0.1312
N -2.6988 -0.7792 -1.6464
H 2.4949 4.3452 0.3915
C 1.8867 1.5995 0.9119
N -1.3193 -2.6603 -1.6970
C -2.4119 -1.9705 -2.4164
S 0.9015 3.1904 -1.0008
H -0.8274 0.0706 -1.9268
H -0.6490 -3.1034 -2.3039
H -3.2971 -2.5978 -2.4890
H 0.1871 -2.4570 3.5431
O 1.0154 -1.6018 1.2697
H -1.2502 -1.4759 3.2049
H 3.8941 2.4498 0.9500
H -2.4802 0.5494 0.5532
H -3.2904 -1.0371 -0.8634
O -1.0634 -2.1216 0.5635
H -0.8194 2.0887 1.2769
H 2.0942 0.5890 1.2604
C -1.5292 0.5705 0.0333

**CC(=O)OC[C@H](CO)c1ccccc1, C11H14O3**

Rotational constants (GHz): 1.218, 0.432, 0.362

28
CC(=O)OC[C@H](CO)c1ccccc1 C11H14O3
O 2.1110 -0.7604 2.5101
H 3.1098 -0.3569 0.8749
C 0.8950 -0.5729 -0.7388
C 1.9033 0.5126 -0.3519
C -0.8148 -0.3035 -2.5614
H -0.2801 0.9146 3.3840
H 2.0419 1.1745 -1.2053
C 0.1524 -0.0353 3.6950
H -0.6653 -0.6916 3.9815
H -3.6482 1.5477 -2.7358
H -2.9051 2.1483 -0.4527
C 0.6638 -1.5803 0.3808
H 1.3599 -1.1513 -1.5422
H 1.5983 -2.0622 0.6581
C 0.9097 -0.6269 2.5452
C -0.3842 0.0227 -1.2749
C -2.7411 1.1226 -2.3305
C -1.1545 0.9151 -0.5247
H -0.0586 -2.3296 0.0680
H 1.5069 1.1217 0.4678
O 0.0809 -0.9775 1.5550
H -2.2964 -0.0297 -4.0869
C -2.3221 1.4596 -1.0480
C -1.9830 0.2376 -3.0875
H -0.2252 -0.9876 -3.1583
H 0.8267 0.1251 4.5280
O 3.1670 -0.0179 -0.0262
H -0.8479 1.1815 0.4765

**CC(=O)OCC[C@H]1COCC[C@H]1OC(=O)c1coc(C(=O)O)n1, C14H17NO8**

Rotational constants (GHz): 0.381, 0.123, 0.114

40
CC(=O)OCC[C@H]1COCC[C@H]1OC(=O)c1coc(C(=O)O)n1 C14H17NO8
O 4.0071 -2.9236 -2.6702
C -1.4116 1.8460 -1.3599
H -3.0713 1.0333 4.8115
H 1.3255 -0.1879 1.0701
O 0.5269 3.2263 -0.9251
O 0.6669 -3.9870 -3.2627
C 1.0808 2.2606 -0.0513
C -0.8856 -1.2002 -1.5446
H 4.8537 -3.3175 -2.9169
C 1.7066 -3.2370 -2.8240
C 0.0033 1.4645 0.6764
C 0.6435 0.4581 1.6275
H -2.0775 2.5510 -0.8589
C -0.3484 -0.4367 2.3436
O -1.3769 0.3250 3.0034
H -1.9822 1.3446 -2.1420
C 3.0621 -3.7391 -3.1467
H -1.9033 1.9871 5.7645
C -0.4262 -3.3177 -2.8389
C -0.0117 -2.2085 -2.1732
H 1.6938 2.8059 0.6642
C -2.1723 1.6435 4.7724
H -0.5709 3.3977 -2.6065
H 1.2366 0.9935 2.3695
H -0.8908 -1.0729 1.6479
C -0.9433 0.8291 -0.3324
C -0.2325 2.6035 -1.9455
O -0.1819 -0.2149 -0.9946
H 0.4087 1.9236 -2.5187
O 0.0394 0.6956 4.7117
N 1.3716 -2.1726 -2.1734
H 0.1594 -1.0578 3.0777
C -1.0380 0.8502 4.1963
H -2.3794 2.4965 4.1286
O -2.0897 -1.2925 -1.5422
H -1.3894 -3.7290 -3.0728
O 3.2657 -4.7513 -3.7583
H -1.7964 0.3621 0.1564
H 1.7282 1.5762 -0.6135
H -0.6003 2.1726 1.2505